Tautomeric equilibria, computed (gas phase, 298.15 K, machine-learned potential, ±2 kJ/mol)

| tautomer A | tautomer B | ΔH (A to B) (kJ/mol) | ΔG (A to B) (kJ/mol) |
| --- | --- | --- | --- |
| C=C(O)c1cc(C2CC2)[nH]n1 | CC(=O)c1cc(C2CC2)[nH]n1 | -43.2 | -46.9 |
| C=C(O)C1C=C(C2CC2)N=N1 | CC(=O)c1cc(C2CC2)[nH]n1 | -176.0 | -178.0 |
| CC(O)=C1C=C(C2CC2)N=N1 | CC(=O)c1cc(C2CC2)[nH]n1 | -92.3 | -94.8 |
| C=C(O)c1cc(C2CC2)n[nH]1 | CC(=O)c1cc(C2CC2)[nH]n1 | -49.2 | -52.3 |
| OCN=C(O)c1cccc(Cl)c1 | O=C(NCO)c1cccc(Cl)c1 | -52.6 | -53.2 |